## Length of the N-S bond by substituent (computed, gas phase)

| substituent | molecule | length of the N-S bond (Å) |
| --- | --- | --- |
| cyclopropyl | N#CCS(=O)(=O)NCC1CC1 | 1.609 |
| benzyl | N#CCS(=O)(=O)NCCc1ccccc1 | 1.610 |
| methyl | CCNS(=O)(=O)CC#N | 1.615 |
| ethyl | CCCNS(=O)(=O)CC#N | 1.616 |
| trifluoromethyl | N#CCS(=O)(=O)NCC(F)(F)F | 1.617 |
| aminomethyl | N#CCS(=O)(=O)NCCN | 1.618 |
| dimethylamino | CN(C)CNS(=O)(=O)CC#N | 1.619 |
| methylthio | CSCNS(=O)(=O)CC#N | 1.619 |
| amino | N#CCS(=O)(=O)NCN | 1.621 |
| carboxy | N#CCS(=O)(=O)NCC(=O)O | 1.621 |
| ethynyl | C#CCNS(=O)(=O)CC#N | 1.622 |
| methoxycarbonyl | COC(=O)CNS(=O)(=O)CC#N | 1.622 |
| carbamoyl | N#CCS(=O)(=O)NCC(N)=O | 1.623 |
| methoxy | COCNS(=O)(=O)CC#N | 1.623 |
| methylsulfonyl | CS(=O)(=O)CNS(=O)(=O)CC#N | 1.624 |
| hydroxy | N#CCS(=O)(=O)NCO | 1.626 |
| cyano | N#CCNS(=O)(=O)CC#N | 1.629 |
| chloro | N#CCS(=O)(=O)NCCl | 1.631 |
| nitro | N#CCS(=O)(=O)NC[N+](=O)[O-] | 1.631 |
| fluoro | N#CCS(=O)(=O)NCF | 1.632 |